Tautomeric equilibria (computed, gas phase, 298.15 K, ±0.6 kcal/mol)

tautomer A	tautomer B	ΔH (A to B) (kcal/mol)	ΔG (A to B) (kcal/mol)
COC(O)=C1CCCC(SC)N1	COC(=O)C1CCCC(SC)N1	-23.8	-23.3
COC(O)=C1CCCC(=[N+]([O-])O)N1	COC(=O)C1CCCC([N+](=O)[O-])N1	-37.1	-35.8
COC(=O)C1CCCC(=[N+]([O-])O)N1	COC(=O)C1CCCC([N+](=O)[O-])N1	-11.2	-10.5
COC(O)=C1CCCC([N+](=O)[O-])N1	COC(=O)C1CCCC([N+](=O)[O-])N1	-25.1	-24.9